## Tautomeric equilibria, calculated (gas phase, 298.15 K, ±0.2 to 0.5 kcal/mol)

{"tautomer_a": "CCN1CC(SC)CC1=O", "tautomer_b": "CCN1CC(SC)C=C1O", "delta_h_a_to_b_kcal_per_mol": 25.5, "delta_g_a_to_b_kcal_per_mol": 26.1, "b_at_equilibrium": "<1"}
{"tautomer_a": "S=CCCl", "tautomer_b": "SC=CCl", "delta_h_a_to_b_kcal_per_mol": -3.6, "delta_g_a_to_b_kcal_per_mol": -3.3, "b_at_equilibrium": ">99"}
{"tautomer_a": "Oc1nnns1", "tautomer_b": "O=c1nn[nH]s1", "delta_h_a_to_b_kcal_per_mol": 3.8, "delta_g_a_to_b_kcal_per_mol": 3.2, "b_at_equilibrium": "<1"}
{"tautomer_a": "Oc1nnns1", "tautomer_b": "O=c1[nH]nns1", "delta_h_a_to_b_kcal_per_mol": -8.3, "delta_g_a_to_b_kcal_per_mol": -8.4, "b_at_equilibrium": ">99"}
{"tautomer_a": "Nc1ccc(C2=CC2F)cc1", "tautomer_b": "N=C1C=CC(=C2CC2F)C=C1", "delta_h_a_to_b_kcal_per_mol": 14.8, "delta_g_a_to_b_kcal_per_mol": 15.0, "b_at_equilibrium": "<1"}